Tautomeric equilibria (calculated, gas phase, 298.15 K, ±1.2 kJ/mol):

tautomer A,tautomer B,ΔH (A to B) (kJ/mol),ΔG (A to B) (kJ/mol)
C=CCC(C=C)N=O,C=CCC(C=C)=NO,-85,-81
CN(C=CO)C=CCO,CN(C=CCO)CC=O,-20,-20
N=c1nn[nH]s1,Nc1nnns1,-92,-91
N=c1[nH]nns1,Nc1nnns1,-37,-37
Brc1ccn[nH]1,Brc1cc[nH]n1,-4,-4